Bond dissociation enthalpies, computed (isolated molecules, 298.15 K, some bonds left out, from a machine-learned potential, ±0.5 kcal/mol):

OCC1CCCC(S)C1

| bond | radicals formed | bond dissociation enthalpy (kcal/mol) |
| --- | --- | --- |
| C-O | [OH] + [CH2]C1CCCC(S)C1 | 94.2 |
| C-C | [CH2]O + SC1C[CH]CCC1 | 85.8 |
| C-S | OCC1C[CH]CCC1 + [SH] | 75.1 |
| O-H | [O]CC1CCCC(S)C1 + [H] | 104.5 |
| C-H | O[CH]C1CCCC(S)C1 + [H] | 95.2 |
| C-H | OC[C]1CCCC(S)C1 + [H] | 97.6 |
| C-H | OCC1[CH]CCC(S)C1 + [H] | 99.6 |
| C-H | OCC1C[CH]CC(S)C1 + [H] | 99.0 |
| C-H | OCC1CC[CH]C(S)C1 + [H] | 98.8 |
| C-H | OCC1CCC[C](S)C1 + [H] | 93.1 |
| S-H | OCC1CCCC([S])C1 + [H] | 87.5 |
| C-H | OCC1[CH]C(S)CCC1 + [H] | 98.8 |

OOC1CCCCC1

| bond | radicals formed | bond dissociation enthalpy (kcal/mol) |
| --- | --- | --- |
| O-O | [OH] + [O]C1CCCCC1 | 44.6 |
| C-O | [O]O + [CH]1CCCCC1 | 71.9 |
| O-H | [O]OC1CCCCC1 + [H] | 84.6 |
| C-H | OOC1[CH]CCCC1 + [H] | 100.2 |
| C-H | OOC1C[CH]CCC1 + [H] | 98.9 |
| C-H | OOC1CC[CH]CC1 + [H] | 99.3 |

SC1CCCC(Br)C1

| bond | radicals formed | bond dissociation enthalpy (kcal/mol) |
| --- | --- | --- |
| C-S | [SH] + BrC1C[CH]CCC1 | 74.4 |
| C-Br | SC1C[CH]CCC1 + [Br] | 71.6 |
| S-H | [S]C1CCCC(Br)C1 + [H] | 87.7 |
| C-H | S[C]1CCCC(Br)C1 + [H] | 93.1 |
| C-H | SC1[CH]CCC(Br)C1 + [H] | 98.9 |
| C-H | SC1C[CH]CC(Br)C1 + [H] | 99.0 |
| C-H | SC1CC[CH]C(Br)C1 + [H] | 96.1 |
| C-H | SC1CCC[C](Br)C1 + [H] | 97.5 |